## Computed conformers (gas phase, atoms numbered as in the SMILES, hydrogens last, ±0.4 kJ/mol)

### CCO[C@]1([C@H](N)C(=O)Nc2cnnc(C(=O)OC)c2)CCCS1

conformer	shape	energy above the lowest (kJ/mol)
1	C1-C2-O3-C4 -174°; C2-O3-C4-C5 -167°; O3-C4-C5-N6 -165°; C4-C5-N6-H30 170°; C4-C5-C7-O8 132°; hydrogen bond N9-H···O3 1.88 Å	0.00
2	C1-C2-O3-C4 159°; C2-O3-C4-C5 180°; O3-C4-C5-N6 64°; C4-C5-N6-H30 -34°; C4-C5-C7-O8 -55°; hydrogen bond N9-H···N6 2.01 Å	7.61
3	C1-C2-O3-C4 -167°; C2-O3-C4-C5 -64°; O3-C4-C5-N6 -52°; C4-C5-N6-H30 155°; C4-C5-C7-O8 -86°; hydrogen bond N6-H···O3 2.17 Å; hydrogen bond N9-H···N6 2.10 Å	8.43
4	C1-C2-O3-C4 -164°; C2-O3-C4-C5 77°; O3-C4-C5-N6 -171°; C4-C5-N6-H30 -59°; C4-C5-C7-O8 148°; hydrogen bond N9-H···O3 1.85 Å	15.45
5	C1-C2-O3-C4 -171°; C2-O3-C4-C5 -63°; O3-C4-C5-N6 -50°; C4-C5-N6-H30 -162°; C4-C5-C7-O8 132°	16.67

### N#CC[Si@](CCl)(COC(F)(F)F)[C@@H]1CCOC1

conformer	shape	energy above the lowest (kJ/mol)
1	C2-C3-Si4-C5 -63°; C3-Si4-C5-Cl6 -64°; C3-Si4-C7-O8 -65°; Si4-C7-O8-C9 -180°; C7-O8-C9-F10 180°	0.00
2	C2-C3-Si4-C5 70°; C3-Si4-C5-Cl6 66°; C3-Si4-C7-O8 -176°; Si4-C7-O8-C9 173°; C7-O8-C9-F10 179°	0.71
3	C2-C3-Si4-C5 -178°; C3-Si4-C5-Cl6 66°; C3-Si4-C7-O8 66°; Si4-C7-O8-C9 178°; C7-O8-C9-F10 180°	0.87
4	C2-C3-Si4-C5 61°; C3-Si4-C5-Cl6 66°; C3-Si4-C7-O8 180°; Si4-C7-O8-C9 180°; C7-O8-C9-F10 60°	1.58
5	C2-C3-Si4-C5 -57°; C3-Si4-C5-Cl6 -57°; C3-Si4-C7-O8 180°; Si4-C7-O8-C9 179°; C7-O8-C9-F10 -61°	2.12